Enthalpies of isomers (calculated, isolated molecules, 298.15 K, machine-learned potential, ±0.3 kcal/mol):

C12H18N2O2

| isomer | relative enthalpy (kcal/mol) |
| --- | --- |
| CCO[C@@H]1CCNC[C@H]1C(=O)c1ccc[nH]1 | 0.0 |
| CCO[C@@H]1CCNC[C@@H]1C(=O)c1ccc[nH]1 | 0.9 |

C19H27NO3S

| isomer | relative enthalpy (kcal/mol) |
| --- | --- |
| O=C(CCO[C@@H]1CCCC[C@@H]2[C@@H]3NCC[C@H]3CO[C@H]21)c1ccsc1 | 6.4 |
| O=C(CCO[C@@H]1CCCC[C@@H]2[C@H]3NCC[C@@H]3CO[C@H]21)c1ccsc1 | 0.0 |
| O=C(CCO[C@@H]1CCCC[C@@H]2[C@@H]3NCC[C@@H]3CO[C@@H]21)c1ccsc1 | 4.6 |
| O=C(CCO[C@@H]1CCCC[C@@H]2[C@H]3NCC[C@@H]3CO[C@@H]21)c1ccsc1 | 1.4 |

C9H7F3N2O3

| isomer | relative enthalpy (kcal/mol) |
| --- | --- |
| O=[N+]([O-])[C@@]1(O)c2ccncc2C[C@@H]1C(F)(F)F | 0.5 |
| O=[N+]([O-])[C@@]1(O)c2ccncc2C[C@H]1C(F)(F)F | 0.0 |